Bond lengths and angles, calculated (isolated molecules, atoms numbered as in the SMILES, hydrogens last):

N=C/C=C/[SiH3]:

| bond | length (Å) |
| --- | --- |
| N1=C2 | 1.277 |
| C2-C3 | 1.461 |
| C3=C4 | 1.343 |
| C4-Si5 | 1.856 |

| angle | value (degrees) |
| --- | --- |
| N1-C2-C3 | 120.6 |
| C2-C3-C4 | 122.6 |
| C3-C4-Si5 | 123.1 |

N=C/C=C\[SiH3]:

| bond | length (Å) |
| --- | --- |
| N1=C2 | 1.277 |
| C2-C3 | 1.466 |
| C3=C4 | 1.344 |
| C4-Si5 | 1.874 |

| angle | value (degrees) |
| --- | --- |
| N1-C2-C3 | 119.8 |
| C2-C3-C4 | 122.4 |
| C3-C4-Si5 | 126.6 |

COc1cc(Oc2nnns2)n(/C=N/O)c1C(=O)O:

| bond | length (Å) |
| --- | --- |
| C1-O2 | 1.423 |
| O2-C3 | 1.353 |
| C3:C4 | 1.412 |
| C4:C5 | 1.368 |
| C5-O6 | 1.367 |
| O6-C7 | 1.339 |
| C7:N8 | 1.300 |
| N8:N9 | 1.356 |
| N9:N10 | 1.274 |
| N10:S11 | 1.696 |
| C5:N12 | 1.365 |
| N12-C13 | 1.403 |
| C13=N14 | 1.272 |
| N14-O15 | 1.398 |
| N12:C16 | 1.402 |
| C16-C17 | 1.467 |
| C17=O18 | 1.206 |
| C17-O19 | 1.342 |
| C16:C3 | 1.382 |
| S11:C7 | 1.699 |

| angle | value (degrees) |
| --- | --- |
| C1-O2-C3 | 115.7 |
| O2-C3-C4 | 128.2 |
| O2-C3-C16 | 122.3 |
| C4-C3-C16 | 109.4 |
| C3-C4-C5 | 105.1 |
| C4-C5-O6 | 126.2 |
| C4-C5-N12 | 111.3 |
| O6-C5-N12 | 122.3 |
| C5-O6-C7 | 115.9 |
| O6-C7-N8 | 124.9 |
| O6-C7-S11 | 121.7 |
| N8-C7-S11 | 113.4 |
| C7-N8-N9 | 110.2 |
| N8-N9-N10 | 116.5 |

COc1cc(Oc2nnns2)n(/C=N\O)c1C(=O)O:

| bond | length (Å) |
| --- | --- |
| C1-O2 | 1.424 |
| O2-C3 | 1.353 |
| C3:C4 | 1.415 |
| C4:C5 | 1.373 |
| C5-O6 | 1.364 |
| O6-C7 | 1.331 |
| C7:N8 | 1.302 |
| N8:N9 | 1.358 |
| N9:N10 | 1.275 |
| N10:S11 | 1.690 |
| C5:N12 | 1.357 |
| N12-C13 | 1.414 |
| C13=N14 | 1.273 |
| N14-O15 | 1.393 |
| N12:C16 | 1.396 |
| C16-C17 | 1.458 |
| C17=O18 | 1.206 |
| C17-O19 | 1.344 |
| C16:C3 | 1.380 |
| S11:C7 | 1.704 |

| angle | value (degrees) |
| --- | --- |
| C1-O2-C3 | 115.5 |
| O2-C3-C4 | 128.4 |
| O2-C3-C16 | 122.0 |
| C4-C3-C16 | 109.7 |
| C3-C4-C5 | 104.6 |
| C4-C5-O6 | 132.4 |
| C4-C5-N12 | 111.4 |
| O6-C5-N12 | 115.9 |
| C5-O6-C7 | 119.7 |
| O6-C7-N8 | 126.5 |
| O6-C7-S11 | 120.4 |
| N8-C7-S11 | 113.1 |
| C7-N8-N9 | 110.2 |
| N8-N9-N10 | 116.5 |

O=C(CBr)C(=O)CCCl:

| bond | length (Å) |
| --- | --- |
| O1=C2 | 1.207 |
| C2-C3 | 1.503 |
| C3-Br4 | 1.943 |
| C2-C5 | 1.535 |
| C5=O6 | 1.210 |
| C5-C7 | 1.502 |
| C7-C8 | 1.511 |
| C8-Cl9 | 1.783 |

| angle | value (degrees) |
| --- | --- |
| O1-C2-C3 | 123.5 |
| O1-C2-C5 | 120.3 |
| C3-C2-C5 | 116.2 |
| C2-C3-Br4 | 106.0 |
| C2-C5-O6 | 119.1 |
| C2-C5-C7 | 116.5 |
| O6-C5-C7 | 124.4 |
| C5-C7-C8 | 111.2 |
| C7-C8-Cl9 | 110.1 |

C=C(C)[C@@H](c1ccccc1)P(C)C:

| bond | length (Å) |
| --- | --- |
| C1=C2 | 1.335 |
| C2-C3 | 1.500 |
| C2-C4 | 1.514 |
| C4-C5 | 1.513 |
| C5:C6 | 1.396 |
| C6:C7 | 1.390 |
| C7:C8 | 1.392 |
| C8:C9 | 1.390 |
| C9:C10 | 1.392 |
| C4-P11 | 1.865 |
| P11-C12 | 1.838 |
| P11-C13 | 1.836 |
| C10:C5 | 1.394 |

| angle | value (degrees) |
| --- | --- |
| C1-C2-C3 | 122.0 |
| C1-C2-C4 | 123.6 |
| C3-C2-C4 | 114.4 |
| C2-C4-C5 | 111.3 |
| C2-C4-P11 | 113.6 |
| C5-C4-P11 | 109.8 |
| C4-C5-C6 | 120.6 |
| C4-C5-C10 | 120.7 |
| C6-C5-C10 | 118.7 |
| C5-C6-C7 | 120.6 |
| C6-C7-C8 | 120.3 |
| C7-C8-C9 | 119.6 |
| C8-C9-C10 | 120.0 |
| C9-C10-C5 | 120.8 |